Deprotonation enthalpies of O=C(O)c1nc[nH]n1, computed (gas phase, 298.15 K, ±0.02 eV)

ion formed,atom,deprotonation enthalpy (eV)
O=C(O)c1nc[n-]n1,N,14.088
O=C([O-])c1nc[nH]n1,O,14.895